**Bonds broken and formed (calculated, isolated molecules, 298.15 K, bond dissociation enthalpies in kJ/mol, from a machine-learned potential, ±2 kJ/mol)**

CC(C)CC(CO)C(=O)NCBr + Br -> CC(C)CC(Br)CO + O=CNCBr; broken C-C in CC(C)CC(CO)C(=O)NCBr 380, Br-H in Br 365; formed C-Br in CC(C)CC(Br)CO 307, C-H in O=CNCBr 394; ΔH 745 - 701 = 44 kJ/mol